Computed tautomers (gas phase, 298.15 K, ±1.4 to 3 kJ/mol)

tautomer A: tautomer B, ΔH (A to B) (kJ/mol), ΔG (A to B) (kJ/mol)
CS(=O)(=O)C(CCC#N)C(=O)O: CS(=O)(=O)C(CCC#N)=C(O)O, 47, 50
NC(=O)c1cccc(C(=O)OCC2CC2)c1: N=C(O)c1cccc(C(=O)OCC2CC2)c1, 49, 50
NC(=O)C1CCCCC1C1CC1: N=C(O)C1CCCCC1C1CC1, 71, 74
NC(=O)C1CCCCC1C1CC1: NC(O)=C1CCCCC1C1CC1, 111, 111
C=NCCC(=O)O: C=NCC=C(O)O, 91, 92
C[Si](C)(C)C(=O)CC(N)=O: C[Si](C)(C)C(=O)CC(=N)O, 53, 54
C[Si](C)(C)C(=O)CC(N)=O: C[Si](C)(C)C(O)=CC(=N)O, 42, 46
C[Si](C)(C)C(=O)CC(N)=O: C[Si](C)(C)C(O)=CC(N)=O, -20, -18